**Acidities, computed (isolated molecules, 298.15 K, ±1.9 kJ/mol)**

**CC(C#N)P(C)C**

ion formed: atom, deprotonation enthalpy (kJ/mol)
- C[C-](C#N)P(C)C: C, 1510

**CC(C#N)S(C)(=O)=O**

- C[C-](C#N)S(C)(=O)=O: C, 1425
- [CH2-]S(=O)(=O)C(C)C#N: C, 1478

**CC(C#N)[N+](=O)[O-]**

- C[C-](C#N)[N+](=O)[O-]: C, 1374

**CC(C#N)[Si](C)(C)C**

- C[C-](C#N)[Si](C)(C)C: C, 1517

**CC(C#N)c1cccs1**

- C[C-](C#N)c1cccs1: C, 1466

**CC(C)(C)CC(F)C#N**

- CC(C)(C)C[C-](F)C#N: C, 1539

**CC(C)C#N**

- C[C-](C)C#N: C, 1582

**CC(C)C(C#N)CC=O**

- CC(C)C(C#N)[CH-]C=O: C, 1458
- CC(C)[C-](C#N)CC=O: C, 1518